Tautomers (computed, isolated molecules, 298.15 K, from a machine-learned potential, ±0.7 kcal/mol)

tautomer A	tautomer B	ΔH (A to B) (kcal/mol)	ΔG (A to B) (kcal/mol)
COC(=O)CC=Cc1cccc(SC)c1	COC(O)=CC=Cc1cccc(SC)c1	20.5	21.2
COC(=O)c1cccc(C=CCC(N)=O)c1	COC(=O)c1cccc(C=CCC(=N)O)c1	11.3	11.7
COC(=O)c1cccc(C=CCC(N)=O)c1	COC(=O)c1cccc(C=CC=C(N)O)c1	17.9	18.4
COCC=Cc1cccc(NC(C)=O)c1	C=C(O)Nc1cccc(C=CCOC)c1	24.4	25.1
COCC=Cc1cccc(NC(C)=O)c1	COCC=Cc1cccc(N=C(C)O)c1	10.2	10.7
COCC=Cc1cccc(O)c1	COCC=CC1=CC=CC(=O)C1	14.5	14.0
COCC=Cc1cccc(S)c1	COCC=CC1=CC=CC(=S)C1	21.1	21.3
COc1cccc(C=CC[N+](=O)[O-])c1	COc1cccc(C=CC=[N+]([O-])O)c1	5.1	5.2